## Conformers (calculated, isolated molecules, atoms numbered as in the SMILES, hydrogens last, ±0.4 kJ/mol)

### CS(=O)(=O)/C=C/C(=O)CO

conformer: shape, ΔE (kJ/mol)
- 1: C1-S2-C5-C6 -118°; C5-C6-C7-O8 -3°; C6-C7-C9-O10 179°; C7-C9-O10-H18 1°; hydrogen bond O10-H···O8 2.05 Å, 0.0
- 2: C1-S2-C5-C6 117°; C5-C6-C7-O8 178°; C6-C7-C9-O10 -180°; C7-C9-O10-H18 0°; hydrogen bond O10-H···O8 2.02 Å, 3.8

### CS(=O)(=O)/C=C/C(=O)COc1ccccc1

- 1: C1-S2-C5-C6 104°; C5-C6-C7-O8 -26°; C6-C7-C9-O10 -22°; C7-C9-O10-C11 -62°; C9-O10-C11-C12 -13°, 0.0
- 2: C1-S2-C5-C6 113°; C5-C6-C7-O8 -6°; C6-C7-C9-O10 -27°; C7-C9-O10-C11 -67°; C9-O10-C11-C12 175°, 0.4
- 3: C1-S2-C5-C6 -112°; C5-C6-C7-O8 168°; C6-C7-C9-O10 -27°; C7-C9-O10-C11 -64°; C9-O10-C11-C12 174°, 1.1